Reaction energies (computed, gas phase, 298.15 K, ±0.8 kcal/mol)

reaction                                                                                                    type                                             ΔH (kcal/mol)  ΔG (kcal/mol)
CSc1ccc(C(N)=O)cc1O + water (O) ⇌ CSc1ccc(C(=O)O)cc1O + ammonia (N)                                         hydrolysis of the C(=O)-N bond                   0.0            0.1
CSc1ccc(F)c(CO)c1 + nitric acid (O[N+](=O)[O-]) ⇌ CSc1cc(CO)c(F)c([N+](=O)[O-])c1 + water (O)               nitration of the aromatic ring with nitric acid  -23.5          -21.9
CSc1ccc(N(C)C)c(Cc2ccccc2)c1 + chlorine (ClCl) ⇌ CSc1ccc(N(C)C)c(C(Cl)c2ccccc2)c1 + hydrogen chloride (Cl)  chlorination of a saturated carbon               -28.5          -27.8
CSc1ccc(N)cc1C + chlorine (ClCl) ⇌ Cc1cc(N)ccc1SCCl + hydrogen chloride (Cl)                                chlorination of a saturated carbon               -28.0          -26.9
CSc1ccc(O)c(C(=O)O)c1 + nitric acid (O[N+](=O)[O-]) ⇌ CSc1cc(C(=O)O)c(O)c([N+](=O)[O-])c1 + water (O)       nitration of the aromatic ring with nitric acid  -24.3          -22.4
CSc1ccc([N+](=O)[O-])c(CO)c1 + methane (C) ⇌ methanol (CO) + CSc1ccc([N+](=O)[O-])c(C)c1                    exchange of groups with methane                  5.6            3.1
Cc1cc(CO)ccc1C(=O)O + nitric acid (O[N+](=O)[O-]) ⇌ Cc1cc(CO)cc([N+](=O)[O-])c1C(=O)O + water (O)           nitration of the aromatic ring with nitric acid  -24.1          -23.0
Cc1cc(N(C)C)ccc1S(C)(=O)=O + chlorine (ClCl) ⇌ Cc1cc(N(C)C)cc(Cl)c1S(C)(=O)=O + hydrogen chloride (Cl)      chlorination of the aromatic ring                -22.9          -21.9